## Computed geometry (isolated molecules, Å, at the energy minimum)

### FC(F)(F)O[C@@H]1C[C@@H]1/C=C\c1ccco1, C10H9F3O2

24
C10H9F3O2
C -2.1928 1.3437 3.2862
C -1.0877 0.5612 3.3208
H 0.2203 -2.5453 -1.9569
F 1.8410 1.4951 -1.7303
C 2.4265 0.5846 -2.5084
C 1.7393 -1.1925 -1.1793
H -2.6916 1.7784 4.1333
O -0.7237 0.1854 2.0652
C 0.7991 -2.3282 -1.0714
C -1.6234 0.7453 1.2025
H 0.6230 -0.9879 0.6946
F 3.7059 0.5137 -2.1211
C -1.5086 0.5343 -0.2213
C 0.4777 -1.0143 -0.3724
C -0.6230 -0.2021 -0.9115
H -3.3666 2.0135 1.4845
H -0.7257 -0.2100 -1.9895
O 1.8179 -0.6117 -2.4679
F 2.3951 1.0164 -3.7565
H -2.2660 1.0624 -0.7859
H 2.6878 -1.2253 -0.6644
H 1.0839 -3.1801 -0.4747
C -2.5432 1.4657 1.9075
H -0.4654 0.1976 4.1170

Rotational constants (GHz): 1.302, 0.277, 0.264

### FC(F)(F)O[C@@H]1C[C@H]1/C=C\c1ccco1, C10H9F3O2

24
C10H9F3O2
C 2.7448 0.3703 0.1106
H 3.3097 0.8108 -0.6968
H 0.6511 0.2241 0.7913
H -4.5909 1.9520 0.6423
O 2.2953 -1.8266 1.0758
H -2.6637 1.0806 2.3705
C -2.9479 1.6143 -0.8610
C -2.6556 1.2245 1.3063
C 1.2579 0.1334 -0.0932
C 2.2387 -1.0071 -0.0756
O -1.4877 0.9247 0.6776
F 1.4235 -3.5900 0.0320
C -1.6756 1.1660 -0.6529
H 2.4475 -1.5369 -0.9936
C -0.6084 0.9355 -1.5968
H -0.8922 1.1567 -2.6174
H 3.0558 0.6399 1.1075
H 1.2841 0.4004 -2.2473
C -3.5838 1.6516 0.4166
F 1.6195 -3.5508 2.1785
F 0.1283 -2.3456 1.2025
C 0.6429 0.4985 -1.3777
H -3.3705 1.8806 -1.8136
C 1.3772 -2.8066 1.1145

Rotational constants (GHz): 1.051, 0.329, 0.284

### FC(F)(F)O/C=C/[C@@H]1C[C@@H]1c1ccco1, C10H9F3O2

24
C10H9F3O2
H 1.5814 3.1133 2.1423
H 0.3617 1.2502 3.7215
C -3.5446 0.1612 -0.9356
O -2.3524 0.6917 -1.2533
C 1.4232 2.0594 2.0093
H 0.6034 -1.0916 2.3096
C 0.9516 -0.1148 2.0242
C 1.2390 -1.8125 -0.6523
H 0.3978 -2.0500 -0.0185
H -1.4999 -1.1871 -0.8766
C -1.2767 -0.1870 -1.2155
H 0.0321 1.2660 -1.9059
C 0.8280 1.1059 2.7636
F -3.5630 -0.3426 0.3016
H 1.6892 -0.6460 -2.4590
F -4.4513 1.1137 -1.0156
H 3.0900 -0.6068 -0.4857
C -0.0757 0.2400 -1.5766
C 2.0261 -0.5848 -0.2924
O 1.9058 1.5266 0.8545
C 1.6114 0.1930 0.8784
H 1.7787 -2.6666 -1.0299
F -3.8940 -0.8311 -1.7587
C 1.1382 -0.5999 -1.5292

Rotational constants (GHz): 0.982, 0.328, 0.282

### FC(F)(F)O/C=C/[C@@H]1C[C@H]1c1ccco1, C10H9F3O2

24
C10H9F3O2
C -0.3511 0.0477 0.5612
C 3.5164 0.4784 2.3004
H 3.6865 -1.0764 -0.5737
F -4.0359 0.2540 -2.9279
C 2.2323 0.0543 0.5762
H -0.3980 1.6640 -0.9746
C -4.4049 -0.5149 -1.8991
C 0.0854 1.3357 -0.0671
F -5.2219 -1.4474 -2.3439
C 3.4326 -0.5233 0.3130
H -1.4634 -1.8275 0.2261
C -2.3962 -0.2713 -0.7809
H 1.0099 -0.3666 -1.1331
O 2.2660 0.6728 1.7901
H 3.7000 0.9110 3.2656
C 0.9756 0.1221 -0.1701
H -0.2507 0.0029 1.6380
C 4.2714 -0.2440 1.4417
F -5.0721 0.2711 -1.0518
C -1.4446 -0.7692 -0.0036
H 0.4094 2.1216 0.5973
H -2.4830 0.7684 -1.0582
H 5.2937 -0.5419 1.5896
O -3.3573 -1.1216 -1.3151

Rotational constants (GHz): 2.483, 0.177, 0.175